## Molecules in contact (calculated, isolated molecules, best geometry found, against the relaxed molecules far apart, machine-learned potential, ±0.004 eV)

pair: binding energy (eV)
COCN=C=N with acetamide (CC(N)=O): 0.452
CC(C)N1CC1 with c1cnc[nH]1: 0.421